# Computed effects of one substituent (gas phase, 298.15 K, machine-learned potential, ±0.5 kcal/mol)

## Bond dissociation enthalpy

substituent: molecule | product | bond dissociation enthalpy (kcal/mol)
carbamoyl: NC(=O)COC(=O)CCc1ccccc1 | NC(=O)C[O] + O=[C]CCc1ccccc1 | 100.1
vinyl: C=CCOC(=O)CCc1ccccc1 | C=CC[O] + O=[C]CCc1ccccc1 | 100.3
carboxy: O=C(O)COC(=O)CCc1ccccc1 | [O]CC(=O)O + O=[C]CCc1ccccc1 | 101.5
phenyl: O=C(CCc1ccccc1)OCc1ccccc1 | O=[C]CCc1ccccc1 + [O]Cc1ccccc1 | 101.8
methoxycarbonyl: COC(=O)COC(=O)CCc1ccccc1 | COC(=O)C[O] + O=[C]CCc1ccccc1 | 102.6

## Deprotonation enthalpy

substituent: molecule | product | deprotonation enthalpy (kcal/mol)
nitro: O=[N+]([O-])CCCCl | O=[N+]([O-])[CH-]CCCl | 348.0
acetyl: CC(=O)CCCCl | CC(=O)[CH-]CCCl | 358.4
methylsulfonyl: CS(=O)(=O)CCCCl | CS(=O)(=O)[CH-]CCCl | 359.7
carboxy: O=C(O)CCCCl | O=C(O)[CH-]CCCl | 360.4
cyano: N#CCCCCl | N#C[CH-]CCCl | 365.2

nitro: O=CCNC(=O)NC[N+](=O)[O-] | O=CCNC(=O)N[CH-][N+](=O)[O-] | 341.0
methylsulfonyl: CS(=O)(=O)CNC(=O)NCC=O | CS(=O)(=O)[CH-]NC(=O)NCC=O | 352.1
carboxy: O=CCNC(=O)NCC(=O)O | O=CCNC(=O)N[CH-]C(=O)O | 354.4
methoxycarbonyl: COC(=O)CNC(=O)NCC=O | COC(=O)[CH-]NC(=O)NCC=O | 355.8
cyano: N#CCNC(=O)NCC=O | N#C[CH-]NC(=O)NCC=O | 364.1